## Calculated conformers of CCO[C@@H]1CCCC[C@@H](N(C)C)C1 (gas phase, atoms numbered as in the SMILES, hydrogens last, ±0.004 eV)

conformer: shape, ΔE (eV)
- 1: C1-C2-O3-C4 -178°; C2-O3-C4-C5 -155°; C8-C9-N10-C11 69°, 0.000
- 2: C1-C2-O3-C4 -174°; C2-O3-C4-C5 -67°; C8-C9-N10-C11 70°, 0.021
- 3: C1-C2-O3-C4 170°; C2-O3-C4-C5 -167°; C8-C9-N10-C11 -52°, 0.024
- 4: C1-C2-O3-C4 -175°; C2-O3-C4-C5 -68°; C8-C9-N10-C11 52°, 0.048
- 5: C1-C2-O3-C4 -179°; C2-O3-C4-C5 -160°; C8-C9-N10-C11 -168°, 0.067